Isomers of C12H10FNO2, calculated (isolated molecules, 298.15 K, machine-learned potential, ±0.011 eV):

isomer: enthalpy above the lowest of these (eV)
- O/N=C(\Cc1ccco1)c1ccc(F)cc1: 0.000
- O/N=C(/Cc1ccco1)c1ccc(F)cc1: 0.086